## Geometry (calculated, isolated molecules, Å, at the energy minimum)

### CC(C)(C)[C@@](O)(C#N)COc1ccccc1, C13H17NO2

33
C13H17NO2
C 2.3845 1.9327 0.1466
C 1.8867 1.2515 -1.1279
C 0.9133 2.1768 -1.8593
C 3.0767 0.9638 -2.0444
C 1.1890 -0.0925 -0.7887
O 0.7910 -0.6936 -2.0017
C 2.1531 -0.9851 -0.0893
N 2.9041 -1.6679 0.4645
C -0.0306 0.0678 0.1170
O -0.6086 -1.2207 0.2049
C -1.7546 -1.3499 0.9397
C -2.2814 -2.6385 1.0112
C -3.4421 -2.8661 1.7314
C -4.0866 -1.8165 2.3845
C -3.5528 -0.5397 2.3090
C -2.3835 -0.2937 1.5885
H 2.9108 2.8477 -0.1239
H 1.5650 2.2115 0.8093
H 3.0769 1.2972 0.6983
H 0.4685 1.6791 -2.7183
H 1.4599 3.0504 -2.2135
H 0.1162 2.5354 -1.2082
H 3.5837 1.9002 -2.2762
H 3.7954 0.2990 -1.5657
H 2.7497 0.5062 -2.9753
H 0.2146 -1.4303 -1.7708
H -0.7313 0.7647 -0.3438
H 0.2592 0.4251 1.1062
H -1.7658 -3.4410 0.5035
H -3.8450 -3.8673 1.7858
H -4.9908 -1.9968 2.9467
H -4.0406 0.2826 2.8129
H -1.9846 0.7080 1.5470

Rotational constants (GHz): 1.179, 0.268, 0.249

### O=C(Nc1ncn[nH]1)N[C@@H]1SCCO[C@@H]2NCC[C@@H]12, C10H16N6O2S

35
C10H16N6O2S
O 1.6340 -0.0576 0.2678
C 1.1318 0.5935 1.1685
N 1.8912 1.3478 2.0359
C 3.2633 1.4660 1.9462
N 3.9781 2.2343 2.7405
C 5.2415 2.0129 2.2751
N 5.3369 1.1737 1.2661
N 4.0371 0.8254 1.0641
N -0.2140 0.6704 1.4016
C -1.1521 -0.2252 0.7364
S -0.8851 -1.9851 1.1605
C -0.1493 -2.7048 -0.3297
C -1.1373 -3.0200 -1.4447
O -1.5173 -1.9077 -2.2268
C -2.1847 -0.9064 -1.4987
N -2.8772 -0.0530 -2.4304
C -3.1397 1.1872 -1.7144
C -1.7870 1.4647 -1.0634
C -1.2329 0.0570 -0.7597
H 1.4637 1.9614 2.7070
H 6.1089 2.4880 2.6970
H 3.7324 0.1949 0.3427
H -0.4841 0.9602 2.3257
H -2.1216 0.0047 1.1824
H 0.2740 -3.6432 0.0326
H 0.6707 -2.0785 -0.6737
H -2.0220 -3.5035 -1.0149
H -0.6697 -3.7100 -2.1462
H -2.8643 -1.3963 -0.7789
H -3.7094 -0.4936 -2.7965
H -3.9156 1.0780 -0.9429
H -3.4531 1.9706 -2.4008
H -1.1358 1.9771 -1.7677
H -1.8672 2.0823 -0.1703
H -0.2442 -0.0653 -1.1906

Rotational constants (GHz): 0.712, 0.176, 0.163

### O=C(Nc1ncn[nH]1)N[C@@H]1SCCO[C@@H]2NCC[C@H]12, C10H16N6O2S

35
C10H16N6O2S
O -1.5059 1.1462 -1.8635
C -0.6482 0.3335 -1.5568
N -0.1813 -0.6114 -2.4464
C -0.6556 -0.7454 -3.7341
N -0.2354 -1.6684 -4.5740
C -0.9792 -1.3910 -5.6836
N -1.8099 -0.3762 -5.5732
N -1.5861 0.0338 -4.2951
N -0.0804 0.2605 -0.3248
C -0.3680 1.2369 0.6864
S 0.8066 2.6496 0.7011
C 2.3861 1.8002 0.5213
C 2.7074 0.8124 1.6237
O 1.8042 -0.2844 1.6295
C 0.7318 -0.1818 2.5604
N 0.2528 -1.5132 2.8064
C -1.1650 -1.4423 3.1383
C -1.6642 -0.4325 2.1173
C -0.5217 0.5915 2.0596
H 0.4932 -1.3027 -2.1691
H -0.9001 -1.9575 -6.5941
H -2.0605 0.8065 -3.8594
H 0.6685 -0.3834 -0.1220
H -1.3098 1.7097 0.4095
H 3.1316 2.5963 0.5102
H 2.4207 1.3051 -0.4498
H 3.6999 0.3921 1.4545
H 2.7010 1.3136 2.5950
H 1.1393 0.3117 3.4532
H 0.8133 -2.0121 3.4808
H -1.3493 -1.0783 4.1570
H -1.6284 -2.4214 3.0361
H -1.7773 -0.9203 1.1499
H -2.6133 0.0222 2.3919
H -0.7170 1.4006 2.7636

Rotational constants (GHz): 0.623, 0.185, 0.170

### C=CO[C@@H](/C=C/C(F)F)C(C)(C)C, C10H16F2O

29
C10H16F2O
C 0.0318 -0.6673 -3.0897
C -0.7925 -1.1970 -2.1867
O -0.7724 -1.0471 -0.8374
C 0.3270 -0.3499 -0.2689
C 0.1540 1.1368 -0.3775
C -0.9712 1.7450 -0.7396
C -1.0630 3.2240 -0.8003
F -1.4253 3.6285 -2.0488
F -2.0348 3.6729 0.0431
C 0.4789 -0.8417 1.1859
C -0.7914 -0.5675 1.9855
C 0.7580 -2.3431 1.1562
C 1.6647 -0.1289 1.8346
H -0.1283 -0.9093 -4.1278
H 0.8364 0.0062 -2.8423
H -1.6132 -1.8392 -2.4728
H 1.2391 -0.6374 -0.8055
H 1.0239 1.7354 -0.1296
H -1.8612 1.1915 -1.0083
H -0.1320 3.7262 -0.5394
H -0.6730 -0.9431 3.0023
H -1.0027 0.5000 2.0410
H -1.6491 -1.0637 1.5346
H -0.0706 -2.8859 0.7067
H 0.9027 -2.7140 2.1712
H 1.6621 -2.5613 0.5848
H 2.5705 -0.2372 1.2345
H 1.4711 0.9332 1.9807
H 1.8607 -0.5660 2.8134

Rotational constants (GHz): 1.027, 0.483, 0.377

### Nc1ccc([N+](=O)[O-])c(CSc2cccc(O)c2)c1, C13H12N2O3S

31
C13H12N2O3S
N 1.7315 2.3118 1.3012
C 1.4395 1.6016 0.1508
C 2.4540 0.9939 -0.5935
C 2.1388 0.3032 -1.7490
C 0.8222 0.2263 -2.1839
N 0.5831 -0.5421 -3.4014
O 1.3809 -1.4308 -3.6712
O -0.3836 -0.2522 -4.0940
C -0.2197 0.8327 -1.4706
C -1.6782 0.6583 -1.7695
S -2.2219 -1.0484 -1.3967
C -1.7161 -1.1074 0.3013
C -2.5229 -0.5694 1.3016
C -2.0663 -0.5612 2.6164
C -0.8200 -1.0822 2.9403
C -0.0243 -1.6252 1.9365
O 1.1956 -2.1144 2.2980
C -0.4697 -1.6452 0.6198
C 0.1219 1.5121 -0.3075
H 2.5931 2.0626 1.7554
H 0.9695 2.4138 1.9495
H 3.4821 1.0598 -0.2648
H 2.9058 -0.1859 -2.3294
H -2.2602 1.3483 -1.1620
H -1.9139 0.8049 -2.8175
H -3.4928 -0.1663 1.0476
H -2.6896 -0.1506 3.3983
H -0.4567 -1.0845 3.9577
H 1.6347 -2.4627 1.5185
H 0.1541 -2.0514 -0.1674
H -0.6710 1.9507 0.2856

Rotational constants (GHz): 0.475, 0.318, 0.253

### C[C@@H](CC(=O)c1ccnnc1)[C@@H]1CCO[C@H](C(N)=O)S1, C13H17N3O3S

37
C13H17N3O3S
C -1.7095 -2.5039 -1.2506
C -0.3738 -2.0120 -0.7068
C 0.5134 -1.5038 -1.8511
C 1.9390 -1.2873 -1.3885
O 2.5888 -2.2214 -0.9630
C 2.5555 0.0752 -1.4431
C 1.8435 1.2540 -1.5251
C 2.5825 2.4391 -1.5083
N 3.9079 2.4862 -1.4410
N 4.6021 1.3439 -1.3767
C 3.9501 0.1890 -1.3676
C -0.5092 -0.9511 0.3905
C -1.1100 -1.4677 1.6907
C -1.0747 -0.4084 2.7801
O -1.8112 0.7618 2.4396
C -1.2801 1.4252 1.3261
C -1.9640 2.7714 1.1199
N -2.9929 3.0132 1.9525
O -1.5720 3.5306 0.2559
S -1.4771 0.4730 -0.2079
H -2.3615 -2.8611 -0.4552
H -2.2358 -1.7119 -1.7839
H -1.5459 -3.3268 -1.9454
H 0.1522 -2.8546 -0.2488
H 0.5607 -2.2724 -2.6245
H 0.0871 -0.6072 -2.2993
H 0.7629 1.2883 -1.5623
H 2.0894 3.4001 -1.5506
H 4.5621 -0.6996 -1.3033
H 0.4937 -0.5670 0.6168
H -0.5277 -2.3261 2.0379
H -2.1375 -1.7932 1.5293
H -1.5211 -0.7780 3.6995
H -0.0365 -0.1238 2.9879
H -0.2098 1.6132 1.4697
H -3.4899 3.8794 1.8634
H -3.2508 2.3337 2.6432

Rotational constants (GHz): 0.410, 0.232, 0.174